# Computed conformers (isolated molecules, atoms numbered as in the SMILES, hydrogens last, ±0.4 kJ/mol)

## CS[C@@H]1C=C(C(N)=O)C1

| conformer | shape | relative energy (kJ/mol) |
| --- | --- | --- |
| 1 | C1-S2-C3-C4 47°; C4-C5-C6-N7 1°; C5-C6-N7-H15 14° | 0.0 |
| 2 | C1-S2-C3-C4 173°; C4-C5-C6-N7 -9°; C5-C6-N7-H15 -16° | 0.9 |
| 3 | C1-S2-C3-C4 175°; C4-C5-C6-N7 -178°; C5-C6-N7-H15 10° | 2.1 |

## CS[C@@H]1C=C(C2CC2)C1

| conformer | shape | relative energy (kJ/mol) |
| --- | --- | --- |
| 1 | C1-S2-C3-C4 47°; C4-C5-C6-C7 4° | 0.0 |
| 2 | C1-S2-C3-C4 45°; C4-C5-C6-C7 -77° | 0.1 |
| 3 | C1-S2-C3-C4 175°; C4-C5-C6-C7 -8° | 0.9 |
| 4 | C1-S2-C3-C4 174°; C4-C5-C6-C7 4° | 1.1 |

## CS[C@@H]1C=C(C=O)C1

| conformer | shape | relative energy (kJ/mol) |
| --- | --- | --- |
| 1 | C1-S2-C3-C4 48°; C4-C5-C6-O7 179° | 0.0 |
| 2 | C1-S2-C3-C4 174°; C4-C5-C6-O7 178° | 1.3 |
| 3 | C1-S2-C3-C4 -75°; C4-C5-C6-O7 180° | 2.2 |
| 4 | C1-S2-C3-C4 46°; C4-C5-C6-O7 -3° | 8.6 |
| 5 | C1-S2-C3-C4 -74°; C4-C5-C6-O7 1° | 10.6 |

## CS[C@@H]1C=C(CC(C)=O)C1

| conformer | shape | relative energy (kJ/mol) |
| --- | --- | --- |
| 1 | C1-S2-C3-C4 44°; C4-C5-C6-C7 -116°; C5-C6-C7-C8 -175° | 0.0 |
| 2 | C1-S2-C3-C4 46°; C4-C5-C6-C7 -113°; C5-C6-C7-C8 82° | 1.4 |
| 3 | C1-S2-C3-C4 173°; C4-C5-C6-C7 -118°; C5-C6-C7-C8 66° | 1.9 |
| 4 | C1-S2-C3-C4 46°; C4-C5-C6-C7 116°; C5-C6-C7-C8 -74° | 3.0 |
| 5 | C1-S2-C3-C4 175°; C4-C5-C6-C7 117°; C5-C6-C7-C8 179° | 3.5 |